**Conformers (calculated, isolated molecules, atoms numbered as in the SMILES, hydrogens last, ±0.1 kcal/mol)**

C/C=N/C(=O)CS:

| conformer | shape | relative energy (kcal/mol) |
| --- | --- | --- |
| 1 | C2-N3-C4-O5 66°; N3-C4-C6-S7 83°; C4-C6-S7-H14 66° | 0.00 |
| 2 | C2-N3-C4-O5 48°; N3-C4-C6-S7 62°; C4-C6-S7-H14 -68° | 0.21 |
| 3 | C2-N3-C4-O5 48°; N3-C4-C6-S7 164°; C4-C6-S7-H14 28° | 0.53 |
| 4 | C2-N3-C4-O5 58°; N3-C4-C6-S7 52°; C4-C6-S7-H14 151° | 2.20 |

14
C/C=N/C(=O)CS conformer 1, 0.00 kcal/mol
C 2.2083 -0.5587 1.2115
C 1.1890 -0.0638 0.2487
N 0.2285 -0.7939 -0.1506
C -0.6616 -0.2542 -1.0921
O -0.3438 0.0236 -2.2247
C -2.0698 -0.0872 -0.5795
S -2.1933 1.4758 0.3364
H 2.0055 -1.5894 1.4853
H 3.2004 -0.4841 0.7653
H 2.2115 0.0668 2.1043
H 1.2910 0.9632 -0.1100
H -2.7693 -0.0972 -1.4087
H -2.3162 -0.8682 0.1350
H -1.9803 2.2675 -0.7209

14
C/C=N/C(=O)CS conformer 2, 0.21 kcal/mol
C -2.3432 -0.6160 -0.5720
C -1.0914 0.1841 -0.5507
N -0.3153 0.1946 0.4583
C 0.8154 1.0393 0.3673
O 0.7569 2.1925 0.0138
C 2.0899 0.3833 0.8317
S 2.5151 -1.0669 -0.1715
H -2.4889 -1.1221 0.3775
H -2.3003 -1.3498 -1.3775
H -3.1932 0.0347 -0.7792
H -0.8473 0.7727 -1.4385
H 1.9975 0.0923 1.8755
H 2.9074 1.0892 0.7208
H 1.4973 -1.8280 0.2445

14
C/C=N/C(=O)CS conformer 3, 0.53 kcal/mol
C -1.3556 -2.0050 -1.2459
C -0.9913 -0.7201 -0.5945
N 0.0407 -0.6075 0.1435
C 0.2364 0.6531 0.7507
O -0.6355 1.2514 1.3326
C 1.6795 1.0960 0.6868
S 1.9163 2.8507 1.0282
H -0.6510 -2.7846 -0.9738
H -1.3731 -1.8855 -2.3295
H -2.3622 -2.2939 -0.9412
H -1.6451 0.1393 -0.7618
H 2.0768 0.8749 -0.3020
H 2.2292 0.4766 1.3968
H 0.8350 2.9545 1.8103

14
C/C=N/C(=O)CS conformer 4, 2.20 kcal/mol
C 0.0503 -0.0164 -2.6052
C -0.4916 -0.1132 -1.2244
N 0.1632 -0.6646 -0.2831
C -0.4570 -0.7429 0.9771
O -1.5113 -1.2997 1.1666
C 0.3689 -0.1507 2.0927
S 0.8772 1.5433 1.6447
H 1.0176 -0.5051 -2.6679
H 0.1495 1.0307 -2.8924
H -0.6445 -0.4778 -3.3075
H -1.4804 0.3123 -1.0360
H 1.2512 -0.7700 2.2428
H -0.2382 -0.1366 2.9908
H 0.9451 1.9906 2.9019

C/C=N\C(=O)CS:

| conformer | shape | relative energy (kcal/mol) |
| --- | --- | --- |
| 1 | C2-N3-C4-O5 72°; N3-C4-C6-S7 81°; C4-C6-S7-H14 67° | 0.00 |
| 2 | C2-N3-C4-O5 69°; N3-C4-C6-S7 66°; C4-C6-S7-H14 -74° | 0.29 |
| 3 | C2-N3-C4-O5 72°; N3-C4-C6-S7 164°; C4-C6-S7-H14 32° | 0.88 |
| 4 | C2-N3-C4-O5 64°; N3-C4-C6-S7 -76°; C4-C6-S7-H14 59° | 1.92 |
| 5 | C2-N3-C4-O5 -77°; N3-C4-C6-S7 -68°; C4-C6-S7-H14 167° | 2.35 |

14
C/C=N\C(=O)CS conformer 1, 0.00 kcal/mol
C 1.6045 -0.7274 0.7734
C 0.7248 -1.4617 -0.1840
N -0.1437 -0.9737 -0.9725
C -0.3597 0.4042 -1.0757
O 0.4197 1.1643 -1.6032
C -1.7030 0.8539 -0.5529
S -1.6500 1.0187 1.2541
H 2.6446 -0.9853 0.5730
H 1.4837 0.3486 0.7003
H 1.3783 -1.0498 1.7900
H 0.8373 -2.5435 -0.2100
H -1.9756 1.7987 -1.0118
H -2.4626 0.1026 -0.7543
H -0.7982 2.0504 1.2735

14
C/C=N\C(=O)CS conformer 2, 0.29 kcal/mol
C -1.9454 0.1412 -0.1441
C -0.9727 -0.6186 -0.9844
N 0.1968 -1.0005 -0.6646
C 0.7068 -0.7869 0.6230
O 0.2947 -1.3628 1.6026
C 1.9001 0.1384 0.6592
S 1.4643 1.8333 0.1790
H -2.8385 -0.4665 0.0052
H -2.2522 1.0434 -0.6731
H -1.5334 0.4093 0.8235
H -1.2986 -0.8740 -1.9908
H 2.2614 0.1907 1.6821
H 2.6890 -0.2336 0.0105
H 1.3278 1.5867 -1.1282

14
C/C=N\C(=O)CS conformer 3, 0.88 kcal/mol
C -1.7123 -0.2472 1.1521
C -1.4585 0.9029 0.2323
N -0.5379 1.0075 -0.6373
C 0.3617 -0.0384 -0.8720
O 0.0517 -1.0617 -1.4331
C 1.7841 0.3265 -0.4975
S 2.8717 -1.1039 -0.3449
H -0.9662 -1.0302 1.0510
H -2.6927 -0.6712 0.9339
H -1.7381 0.1079 2.1821
H -2.1342 1.7510 0.3172
H 2.1471 1.0209 -1.2558
H 1.7848 0.8582 0.4525
H 2.2390 -1.8224 -1.2805

14
C/C=N\C(=O)CS conformer 4, 1.92 kcal/mol
C -0.9086 -0.4554 1.9322
C -1.1260 0.5847 0.8812
N -0.6798 0.5955 -0.3094
C 0.0727 -0.4822 -0.8088
O -0.3732 -1.5960 -0.9477
C 1.4518 -0.0752 -1.2658
S 1.3812 0.7752 -2.8682
H -0.2298 -1.2386 1.6101
H -1.8663 -0.9136 2.1810
H -0.5331 0.0168 2.8397
H -1.7362 1.4381 1.1699
H 2.0444 -0.9713 -1.4258
H 1.9323 0.5643 -0.5283
H 0.5708 1.7577 -2.4601

CP(C)c1cc(C(=O)O)on1:

| conformer | shape | relative energy (kcal/mol) |
| --- | --- | --- |
| 1 | C1-P2-C4-C5 69°; C5-C6-C7-O8 0°; C6-C7-O9-H19 -180° | 0.00 |
| 2 | C1-P2-C4-C5 -70°; C5-C6-C7-O8 -179°; C6-C7-O9-H19 -180° | 0.34 |
| 3 | C1-P2-C4-C5 50°; C5-C6-C7-O8 0°; C6-C7-O9-H19 -180° | 1.18 |
| 4 | C1-P2-C4-C5 172°; C5-C6-C7-O8 0°; C6-C7-O9-H19 0° | 1.47 |

19
CP(C)c1cc(C(=O)O)on1 conformer 1, 0.00 kcal/mol
C 0.6020 1.8125 -1.8599
P 1.6902 0.5564 -1.0728
C 2.5348 1.5887 0.1796
C 0.4368 -0.2334 -0.0114
C -0.6651 -1.0358 -0.4278
C -1.2350 -1.4239 0.7379
C -2.4204 -2.2686 0.9682
O -3.0636 -2.7484 0.0722
O -2.6918 -2.4339 2.2687
O -0.5617 -0.9284 1.7879
N 0.4996 -0.1694 1.3003
H -0.1275 1.3167 -2.4989
H 1.2157 2.4550 -2.4900
H 0.0806 2.4212 -1.1218
H 3.1028 0.9501 0.8526
H 3.2293 2.2484 -0.3394
H 1.8322 2.1795 0.7650
H -0.9829 -1.2909 -1.4222
H -3.4758 -2.9960 2.3118

19
CP(C)c1cc(C(=O)O)on1 conformer 2, 0.34 kcal/mol
C 0.5971 0.5480 2.4650
P 1.7130 0.0420 1.0936
C 2.4450 1.6596 0.6529
C 0.4560 -0.0841 -0.2193
C -0.5791 -1.0577 -0.3348
C -1.1826 -0.7433 -1.5067
C -2.3192 -1.3413 -2.2297
O -2.7390 -0.9662 -3.2885
O -2.8290 -2.3768 -1.5361
O -0.5893 0.3124 -2.0809
N 0.4486 0.7275 -1.2534
H 0.0111 1.4297 2.2083
H -0.0747 -0.2721 2.7137
H 1.2038 0.7617 3.3442
H 1.6869 2.4302 0.5242
H 3.0099 1.5633 -0.2716
H 3.1311 1.9467 1.4489
H -0.8279 -1.8607 0.3340
H -3.5615 -2.7190 -2.0636

19
CP(C)c1cc(C(=O)O)on1 conformer 3, 1.18 kcal/mol
C 0.5221 -1.1759 -2.3996
P 1.4522 0.2354 -1.6757
C 2.5796 -0.7009 -0.5655
C 0.2166 0.7411 -0.4277
C -0.4862 -0.0157 0.5548
C -1.2633 0.9063 1.1715
C -2.2218 0.7393 2.2784
O -2.4375 -0.3236 2.7984
O -2.8110 1.8888 2.6284
O -1.0736 2.1236 0.6365
N -0.1328 2.0087 -0.3773
H 0.1643 -1.8757 -1.6443
H -0.3254 -0.7974 -2.9684
H 1.1811 -1.7062 -3.0865
H 2.0563 -1.4384 0.0430
H 3.1068 -0.0062 0.0860
H 3.3180 -1.2134 -1.1816
H -0.4331 -1.0660 0.7760
H -3.4124 1.6762 3.3535

19
CP(C)c1cc(C(=O)O)on1 conformer 4, 1.47 kcal/mol
C 2.4231 -0.4217 1.5502
P 1.3736 -1.4201 0.4324
C 2.1338 -1.0038 -1.1891
C -0.0765 -0.3201 0.3197
C -1.2030 -0.4676 -0.5456
C -2.0138 0.5550 -0.1939
C -3.3408 0.9808 -0.6971
O -3.9065 0.4001 -1.5774
O -3.8623 2.0623 -0.0972
O -1.4637 1.2760 0.8012
N -0.2239 0.7104 1.1206
H 2.4995 0.6134 1.2229
H 3.4139 -0.8742 1.5720
H 2.0120 -0.4442 2.5572
H 3.0793 -1.5387 -1.2723
H 1.4868 -1.3417 -1.9974
H 2.3133 0.0655 -1.2929
H -1.3870 -1.2131 -1.2972
H -3.2579 2.3815 0.5839